A distorted molecule, computed positions (Å), displacements from the relaxed shape (Å), forces (eV/Å, ±0.009) and work on the way back, half of force times distance (eV). Atoms in the order of the SMILES, hydrogens last

CN(C)CN(C)/C=C/[C@H]1CO1:

atom x y z dx dy dz Fx Fy Fz work
C1 3.039 1.100 -1.203 -0.055 -0.140 0.111 4.203 4.269 -3.555 0.612
N2 1.651 0.717 -1.315 -0.096 0.010 -0.075 4.751 -3.250 0.693 0.270
C3 0.750 1.705 -1.183 -0.026 -0.079 -0.040 2.645 6.851 0.510 0.315
C4 1.695 -0.112 -0.221 0.060 0.099 -0.104 -2.640 -5.102 4.789 0.581
N5 0.387 -1.070 0.077 -0.013 -0.127 0.175 4.115 -0.972 -5.568 0.452
C6 0.209 -1.764 -1.231 0.105 -0.018 0.028 -5.126 -1.514 0.548 0.248
C7 -0.680 -0.548 0.624 -0.030 -0.078 -0.031 1.406 5.446 5.208 0.314
C8 -1.969 -0.708 0.588 -0.019 0.059 0.094 -2.280 -3.395 -4.861 0.307
C9 -2.996 -0.176 1.448 -0.020 0.085 0.016 -1.129 1.205 2.088 -0.079
C10 -2.930 -0.541 2.909 0.100 0.121 0.065 0.308 0.031 -2.655 0.069
O11 -2.388 0.792 2.498 0.143 0.168 0.035 -1.553 -2.871 -0.255 0.357
H12 3.157 1.864 -2.126 -0.026 -0.017 0.062 0.151 -1.359 1.873 -0.068
H13 3.915 0.333 -1.412 0.104 -0.092 -0.003 -2.472 1.008 0.497 0.176
H14 3.439 1.776 -0.299 0.077 -0.058 0.126 -1.495 -1.598 -1.277 0.092
H15 -0.114 1.276 -1.252 0.119 -0.103 -0.130 -5.556 -1.737 0.108 0.248
H16 0.872 2.507 -0.349 -0.050 0.113 -0.110 -0.236 -1.902 -0.151 0.093
H17 0.881 2.411 -1.987 0.010 -0.019 0.027 -0.223 -0.019 -0.984 0.014
H18 1.583 0.367 0.759 -0.142 0.055 -0.089 0.932 0.719 -0.060 0.044
H19 2.575 -0.882 -0.183 0.108 0.033 0.016 -1.810 1.577 -0.407 0.075
H20 1.088 -2.223 -1.567 0.051 -0.133 0.130 1.550 0.386 -0.839 0.041
H21 -0.397 -2.770 -1.015 0.094 -0.159 -0.051 0.636 2.116 -0.349 0.129
H22 -0.505 -1.167 -2.070 -0.058 0.019 -0.049 2.316 -1.360 2.131 0.132
H23 -0.345 0.315 1.442 0.019 0.127 -0.024 -0.788 -2.198 -1.760 0.126
H24 -2.276 -1.426 -0.355 0.024 -0.035 -0.038 0.082 1.624 2.549 0.076
H25 -4.055 0.064 1.006 -0.141 0.019 0.025 2.345 -0.045 0.887 0.155
H26 -3.827 -0.620 3.429 0.142 0.022 0.046 -1.738 1.168 0.952 0.089
H27 -2.447 -1.489 3.161 -0.171 -0.140 -0.045 1.605 0.922 -0.116 0.199

Sum of the work: 5.066 eV. Energy above the relaxed shape: 5.330 eV